Effects of one substituent, computed (isolated molecules, 298.15 K, from a machine-learned potential, ±2 kJ/mol)

**Bond dissociation enthalpy**

{"substituent": "cyclopropyl", "molecule": "Fc1ccc2c(C3CC3)c[nH]c2c1", "product": "Fc1[c]cc2c(C3CC3)c[nH]c2c1 + [H]", "bond_dissociation_enthalpy_kj_per_mol": 482.6}
{"substituent": "methoxycarbonyl", "molecule": "COC(=O)c1c[nH]c2cc(F)ccc12", "product": "COC(=O)c1c[nH]c2cc(F)[c]cc12 + [H]", "bond_dissociation_enthalpy_kj_per_mol": 482.7}
{"substituent": "vinyl", "molecule": "C=Cc1c[nH]c2cc(F)ccc12", "product": "C=Cc1c[nH]c2cc(F)[c]cc12 + [H]", "bond_dissociation_enthalpy_kj_per_mol": 482.8}
{"substituent": "amino", "molecule": "Nc1c[nH]c2cc(F)ccc12", "product": "Nc1c[nH]c2cc(F)[c]cc12 + [H]", "bond_dissociation_enthalpy_kj_per_mol": 483.3}
{"substituent": "chloro", "molecule": "Fc1ccc2c(Cl)c[nH]c2c1", "product": "Fc1[c]cc2c(Cl)c[nH]c2c1 + [H]", "bond_dissociation_enthalpy_kj_per_mol": 483.9}
{"substituent": "bromo", "molecule": "Fc1ccc2c(Br)c[nH]c2c1", "product": "Fc1[c]cc2c(Br)c[nH]c2c1 + [H]", "bond_dissociation_enthalpy_kj_per_mol": 483.9}
{"substituent": "trifluoromethyl", "molecule": "Fc1ccc2c(C(F)(F)F)c[nH]c2c1", "product": "Fc1[c]cc2c(C(F)(F)F)c[nH]c2c1 + [H]", "bond_dissociation_enthalpy_kj_per_mol": 484.1}
{"substituent": "cyano", "molecule": "N#Cc1c[nH]c2cc(F)ccc12", "product": "N#Cc1c[nH]c2cc(F)[c]cc12 + [H]", "bond_dissociation_enthalpy_kj_per_mol": 484.5}

{"substituent": "dimethylamino", "molecule": "CC(CCN(C)C)C(=O)OO", "product": "[CH2]C(C)C(=O)OO + [CH2]N(C)C", "bond_dissociation_enthalpy_kj_per_mol": 347.2}
{"substituent": "carboxy", "molecule": "CC(CCC(=O)O)C(=O)OO", "product": "[CH2]C(C)C(=O)OO + [CH2]C(=O)O", "bond_dissociation_enthalpy_kj_per_mol": 367.3}
{"substituent": "chloro", "molecule": "CC(CCCl)C(=O)OO", "product": "[CH2]C(C)C(=O)OO + [CH2]Cl", "bond_dissociation_enthalpy_kj_per_mol": 375.4}
{"substituent": "methyl", "molecule": "CCCC(C)C(=O)OO", "product": "[CH2]C + [CH2]C(C)C(=O)OO", "bond_dissociation_enthalpy_kj_per_mol": 377.7}
{"substituent": "hydroxymethyl", "molecule": "CC(CCCO)C(=O)OO", "product": "[CH2]C(C)C(=O)OO + [CH2]CO", "bond_dissociation_enthalpy_kj_per_mol": 379.5}
{"substituent": "H", "molecule": "CCC(C)C(=O)OO", "product": "[CH3] + [CH2]C(C)C(=O)OO", "bond_dissociation_enthalpy_kj_per_mol": 381.3}
{"substituent": "benzyl", "molecule": "CC(CCCc1ccccc1)C(=O)OO", "product": "[CH2]C(C)C(=O)OO + [CH2]Cc1ccccc1", "bond_dissociation_enthalpy_kj_per_mol": 381.8}
{"substituent": "fluoro", "molecule": "CC(CCF)C(=O)OO", "product": "[CH2]C(C)C(=O)OO + [CH2]F", "bond_dissociation_enthalpy_kj_per_mol": 389.0}

**Deprotonation enthalpy**

{"substituent": "nitro", "molecule": "CC(C)(C)c1c[nH]c([N+](=O)[O-])n1", "product": "CC(C)(C)c1c[n-]c([N+](=O)[O-])n1", "deprotonation_enthalpy_kj_per_mol": 1377.0}
{"substituent": "cyano", "molecule": "CC(C)(C)c1c[nH]c(C#N)n1", "product": "CC(C)(C)c1c[n-]c(C#N)n1", "deprotonation_enthalpy_kj_per_mol": 1379.5}
{"substituent": "phenyl", "molecule": "CC(C)(C)c1c[nH]c(-c2ccccc2)n1", "product": "CC(C)(C)c1c[n-]c(-c2ccccc2)n1", "deprotonation_enthalpy_kj_per_mol": 1427.0}
{"substituent": "ethynyl", "molecule": "C#Cc1nc(C(C)(C)C)c[nH]1", "product": "C#Cc1nc(C(C)(C)C)c[n-]1", "deprotonation_enthalpy_kj_per_mol": 1428.3}
{"substituent": "acetyl", "molecule": "CC(=O)c1nc(C(C)(C)C)c[nH]1", "product": "CC(=O)c1nc(C(C)(C)C)c[n-]1", "deprotonation_enthalpy_kj_per_mol": 1430.8}
{"substituent": "isopropyl", "molecule": "CC(C)c1nc(C(C)(C)C)c[nH]1", "product": "CC(C)c1nc(C(C)(C)C)c[n-]1", "deprotonation_enthalpy_kj_per_mol": 1457.0}
{"substituent": "methoxy", "molecule": "COc1nc(C(C)(C)C)c[nH]1", "product": "COc1nc(C(C)(C)C)c[n-]1", "deprotonation_enthalpy_kj_per_mol": 1457.7}
{"substituent": "H", "molecule": "CC(C)(C)c1c[nH]cn1", "product": "CC(C)(C)c1c[n-]cn1", "deprotonation_enthalpy_kj_per_mol": 1458.9}